**Calculated enthalpies of isomers (isolated molecules, 298.15 K)**

**C11H18O3S (±1 kJ/mol)**

isomer,enthalpy above the lowest of these (kJ/mol)
CS(=O)(=O)[C@@]12CCO[C@]13CCC[C@H]3CC2,260.8
CS(=O)(=O)[C@@]12CCO[C@]13CCC[C@@H]3CC2,78.6
CS(=O)(=O)[C@@]12CCO[C@@]13CCC[C@@H]3CC2,29.6
CS(=O)(=O)[C@@]12CCO[C@@]13CCC[C@H]3CC2,0.0

**C15H23N3 (±1.2 kJ/mol)**

isomer,enthalpy above the lowest of these (kJ/mol)
c1cnnc(N[C@@H]2CCC[C@H]3CCCC[C@H]3C2)c1,14.9
c1cnnc(N[C@@H]2CCC[C@@H]3CCCC[C@@H]3C2)c1,13.8
c1cnnc(N[C@@H]2CCC[C@@H]3CCCC[C@H]3C2)c1,3.3
c1cnnc(N[C@@H]2CCC[C@H]3CCCC[C@@H]3C2)c1,0.0

**C9H9NO3 (±2 kJ/mol)**

isomer,enthalpy above the lowest of these (kJ/mol)
CO/C=C/c1ccc([N+](=O)[O-])cc1,440.1
Nc1cccc(C(=O)OCC=O)c1,98.0
O=C(O)CNC(=O)c1ccccc1,0.0

**C9H12F2 (±0.9 kJ/mol)**

isomer,enthalpy above the lowest of these (kJ/mol)
CC#C[C@@H]1CC[C@@H](C(F)F)C1,2.3
CC#C[C@@H]1CC[C@H](C(F)F)C1,0.0

**C16H24OSi (±1.2 kJ/mol)**

isomer,enthalpy above the lowest of these (kJ/mol)
C=C[C@@H](C[C@H](C=C)[Si](C)(C)C)Oc1ccccc1,4.1
C=C[C@H](C[C@H](C=C)Oc1ccccc1)[Si](C)(C)C,0.0

**C5H5F3O4 (±2 kJ/mol)**

isomer,enthalpy above the lowest of these (kJ/mol)
O=C(O)CO/C=C\OC(F)(F)F,178.0
O=C(O)C[C@@H]1O[C@@H]1OC(F)(F)F,152.7
O=C[C@@H](O)C(=O)OCC(F)(F)F,136.6
O=C1OC[C@@H](O)[C@H]1OC(F)(F)F,113.3
O=C(CO)CC(=O)OC(F)(F)F,102.1
COC(=O)CC(=O)OC(F)(F)F,62.0
O=C(O)COC(=O)CC(F)(F)F,25.6
O=C(O)CCC(=O)OC(F)(F)F,0.0

**C11H14N2O (±3 kJ/mol)**

isomer,enthalpy above the lowest of these (kJ/mol)
CN(C)c1ccc2cc(CN)oc2c1,135.1
CN(C)c1cc2ccc(CN)cc2o1,124.5
CC(=O)Nc1cc(C2CC2)ccc1N,74.8
CC(=O)Nc1cc(N)cc(C2CC2)c1,74.0
CC(C)c1nc2ccc(CO)cc2[nH]1,20.3
CC(=O)Nc1cccc2c1CCCN2,0.0

**C14H23N3OS2 (±1.3 kJ/mol)**

isomer,enthalpy above the lowest of these (kJ/mol)
CC(C)(C)[C@@]12CCS[C@H]1O[C@H](CNc1ncns1)CC2,59.2
CC(C)(C)[C@@]12CCS[C@H]1O[C@@H](CNc1ncns1)CC2,46.1
CC(C)(C)[C@@]12CCS[C@@H]1O[C@H](CNc1ncns1)CC2,8.1
CC(C)(C)[C@@]12CCS[C@@H]1O[C@@H](CNc1ncns1)CC2,0.0